Reaction enthalpies from bond strengths (calculated, isolated molecules, 298.15 K, bond dissociation enthalpies in kJ/mol, from a machine-learned potential, ±2 kJ/mol)

NN1CCOC(C(F)(F)F)C1 + OO (hydrogen peroxide) -> NO (hydroxylamine) + ON1CCOC(C(F)(F)F)C1; broken N-N in NN1CCOC(C(F)(F)F)C1 269.7, O-O in OO (hydrogen peroxide) 209.5; formed N-O in NO (hydroxylamine) 265.9, N-O in ON1CCOC(C(F)(F)F)C1 261.0; ΔH 479.2 - 526.9 = -47.7 kJ/mol